## Computed geometry and vibrations of O=C(O[C@H]1c2c[nH]cc2CNCC[C@H]1CO)c1cnsn1, C13H16N4O3S (isolated molecules, Å, at the energy minimum)

Frequencies (harmonic, cm-1): 26, 30, 48, 65, 99, 109, 129, 161, 170, 189, 204, 213, 250, 266, 293, 313, 330, 347, 379, 419, 459, 483, 488, 499, 534, 535, 555, 616, 634, 642, 677, 707, 717, 759, 768, 792, 796, 808, 815, 834, 853, 877, 882, 908, 914, 929, 941, 973, 996, 1026, 1052, 1067, 1088, 1097, 1108, 1129, 1158, 1162, 1186, 1206, 1210, 1238, 1252, 1261, 1267, 1299, 1314, 1326, 1342, 1361, 1368, 1378, 1382, 1391, 1406, 1412, 1413, 1441, 1443, 1485, 1486, 1500, 1505, 1512, 1516, 1520, 1568, 1618, 1781, 2974, 3001, 3032, 3041, 3059, 3076, 3083, 3090, 3102, 3104, 3239, 3257, 3261, 3520, 3692, 3764
Zero-point energy: 185.8 kcal/mol
Entropy at 298.15 K (vibrations below 60 cm^-1 counted as 60): 574.4 J/(mol K)
Rotational constants (GHz): 0.414, 0.189, 0.170

37
O=C(O[C@H]1c2c[nH]cc2CNCC[C@H]1CO)c1cnsn1
C 1.68 0.35 1.85
O 1.88 1.49 2.19
C 0.47 0.66 -1.39
N 1.08 0.87 -3.51
H 0.36 2.76 2.21
O 0.88 -0.03 0.85
H -1.57 -0.92 0.87
N 3.11 -0.68 3.52
C 0.17 -0.56 -2.07
C 2.30 -0.84 2.49
H 0.52 -1.07 -4.21
S 3.59 -2.16 3.96
N -1.96 -1.74 -1.44
C 2.11 -2.19 2.11
H -2.30 1.94 2.16
H 1.46 1.25 -4.36
H -2.96 0.11 1.01
H 0.77 1.94 0.25
H -1.62 1.95 -0.16
C -2.51 -0.46 -1.02
C -1.20 1.18 0.50
C -2.07 -0.07 0.40
C -1.26 1.74 1.92
H -0.21 -2.66 -2.05
H -2.25 0.35 -1.70
C 0.25 1.01 0.04
H -0.13 -1.92 -0.47
O -0.57 2.97 2.06
H -2.31 -1.94 -2.37
H 1.41 2.51 -2.19
H -0.89 1.00 2.63
C 0.56 -0.39 -3.38
C 1.04 1.51 -2.31
N 2.78 -3.05 2.86
C -0.49 -1.78 -1.49
H 1.49 -2.54 1.30
H -3.60 -0.57 -1.04